**Computed enthalpies of isomers (isolated molecules, 298.15 K)**

C4H5BrOS (±1.4 kJ/mol)

isomer              ΔH relative to the lowest isomer listed (kJ/mol)
CC(=O)CC(=S)Br      0.0
CSCC(Br)=C=O        65.6
S=C(CBr)[C@@H]1CO1  121.7
C[S@@](=O)C=C=CBr   201.6
C[S@@](=O)C#CCBr    219.8

C8H12OS (±1.9 kJ/mol)

isomer           ΔH relative to the lowest isomer listed (kJ/mol)
OCCCCc1cccs1     0.0
CSCCCc1ccco1     32.3
COCCCc1cccs1     35.1
C=CCCOC(=S)CC=C  129.7

C15H19N3O5 (±1.4 kJ/mol)

isomer                                                        ΔH relative to the lowest isomer listed (kJ/mol)
COC(=O)O/N=C/[C@@H]1CC[C@@H]2O[C@@H](C(=O)n3ccnc3)CC[C@@H]12  0.0
COC(=O)O/N=C\[C@@H]1CC[C@@H]2O[C@@H](C(=O)n3ccnc3)CC[C@@H]12  5.2
COC(=O)O/N=C/[C@@H]1CC[C@H]2O[C@@H](C(=O)n3ccnc3)CC[C@H]12    8.6
COC(=O)O/N=C\[C@@H]1CC[C@@H]2O[C@@H](C(=O)n3ccnc3)CC[C@H]12   10.2

C6H11FN2O3 (±2 kJ/mol)

isomer                     ΔH relative to the lowest isomer listed (kJ/mol)
N[C@@H](CC(=O)O)C(=O)NCCF  0.0
CC(=O)OCNC(=O)[C@@H](N)CF  37.4
COC(=O)[C@@H](N)C(=O)NCCF  58.2

C11H12N2O3 (±3 kJ/mol)

isomer                                    ΔH relative to the lowest isomer listed (kJ/mol)
COC[C@@H]1C(=O)NC(=O)[C@H]1c1ccncc1       0.0
CC(=O)/C=N/OC(=O)Cc1ccc(N)cc1             164.6
O=C1C[C@@H]([N+](=O)[O-])CCN1c1ccccc1     244.2
NC/C=C/[C@@H](C=O)c1ccc([N+](=O)[O-])cc1  383.6
C=CO[C@@H](N)/C=C/c1ccc([N+](=O)[O-])cc1  409.3
C=CO[C@@H](/C=C/[N+](=O)[O-])c1ccc(N)cc1  422.5
C#CCC[C@@](N)(O)c1ccc([N+](=O)[O-])cc1    427.4
CN(C)C(=C=O)Cc1ccc([N+](=O)[O-])cc1       436.2

C14H24O (±1 kJ/mol)

isomer                                          ΔH relative to the lowest isomer listed (kJ/mol)
CC[C@@H]1OCC[C@@H]2[C@@H]3CCC[C@@H]3CC[C@H]21   0.0
CC[C@@H]1OCC[C@@H]2[C@@H]3CCC[C@H]3CC[C@@H]21   6.2
CC[C@@H]1OCC[C@@H]2[C@@H]3CCC[C@@H]3CC[C@@H]21  16.5
CC[C@@H]1OCC[C@@H]2[C@H]1CC[C@@H]1CCC[C@@H]12   33.4

C5H9NO5S2 (±1 kJ/mol)

isomer                            ΔH relative to the lowest isomer listed (kJ/mol)
C[S@@](=O)CC(=O)O/N=C\S(C)(=O)=O  0.0
C[S@@](=O)CC(=O)O/N=C/S(C)(=O)=O  0.8

C12H18F3NO3S (±1.3 kJ/mol)

isomer                                        ΔH relative to the lowest isomer listed (kJ/mol)
C=CCC(=O)[C@@]1(N(C)CCS)O[C@@]1(CCO)C(F)(F)F  0.0
C=CCC(=O)[C@@]1(N(C)CCS)O[C@]1(CCO)C(F)(F)F   5.7